Calculated isomers (gas phase, 298.15 K)

**C6H10O2 (±0.8 kJ/mol)**

isomer,relative enthalpy (kJ/mol)
C=C[C@@H](C)O/C=C\O,0
C=C[C@@H](C)O/C=C/O,20

**C7H11ClFN (±0.8 kJ/mol)**

isomer,relative enthalpy (kJ/mol)
C=C[C@@H](CCl)N/C=C/CF,0
C=C[C@@H](CCl)N/C=C\CF,6

**C13H13NS (±1 kJ/mol)**

isomer,relative enthalpy (kJ/mol)
C/N=C(\Cc1cccs1)c1ccccc1,0
C/N=C(/Cc1cccs1)c1ccccc1,2

**C8H18NOPS (±0.9 kJ/mol)**

isomer,relative enthalpy (kJ/mol)
CS[C@@H]1CC[C@](NO)(P(C)C)C1,0
CS[C@@H]1CC[C@@](NO)(P(C)C)C1,3

**C14H22N2O3S (±4 kJ/mol)**

isomer,relative enthalpy (kJ/mol)
CCO[C@@H]1C[C@@H](S)C[C@@H]([C@H](CC(N)=O)c2ccno2)C1,0
Cc1n[nH]c2c1[C@@H]([C@@H](O)C1CCC1)C[C@H](S(C)(=O)=O)C2,24
CN(CS(C)(=O)=O)[C@@]1(NO)CCCCc2ccccc21,134
O/N=C/[C@@H]1CCO[C@@H]1/C=C/[C@H]1CC[C@@H]2N[C@@H](O)S[C@H]2C1,154
CC(C)(C)[C@@H](O[C@H](O)c1ncsc1/C=N/O)C1CCC1,167

**C9H16N2S (±2 kJ/mol)**

isomer,relative enthalpy (kJ/mol)
CN(C)c1csc(C(C)(C)C)n1,0
C1C[C@@H]2CC[C@H]3CSCN[C@@]23N1,6
C1C[C@@H]2[C@H]3SCNC[C@@H]3N[C@@H]2C1,13
C1C[C@@H]2N[C@@H]3CCS[C@@H]3[C@H]2CN1,14
C1C[C@@H]2CNC[C@H]3CNC[C@]32S1,20
CN(C)C[C@@H](CN)c1cccs1,67
C1C[C@@H]2SCC[C@H]3NNC[C@@]23C1,85
C#C[C@@H]1CCCC[C@@](S)(NN)C1,245